## Geometry (calculated, isolated molecules, Å, at the energy minimum)

21
C9H8BNO2
H 0.8104 1.5403 2.2206
C -1.4185 -0.0161 0.1810
H 4.2468 1.5659 1.7328
C -2.2085 -1.5075 -1.9717
H -4.2350 -1.2348 -1.2637
C 0.8722 -0.3169 -0.6064
C 1.3550 0.4236 0.4513
B 2.8867 0.6740 0.6100
C 0.4320 0.9573 1.3926
N -0.9201 -1.2956 -1.8381
H -2.5103 -2.0987 -2.8280
C -0.5133 -0.5532 -0.7667
O 3.3005 1.4367 1.6670
C -2.7961 -0.2701 -0.0071
C -0.9144 0.7453 1.2638
C -3.1927 -1.0164 -1.0826
H -1.6105 1.1556 1.9840
H 4.6596 0.3015 -0.1823
H -3.5146 0.1273 0.6980
H 1.5418 -0.7375 -1.3437
O 3.7290 0.1192 -0.3108

Structure: OB(O)c1ccc2cccnc2c1

32
C8H17N5OSi
C -2.0197 -0.1104 -1.8625
C -0.2848 0.7346 0.6812
H -1.9049 0.9610 -2.0311
H -2.7334 -0.2564 -1.0500
H -1.1134 -3.2439 -2.0436
H 0.9601 0.2885 -3.1971
H 0.2689 -3.2759 -0.9543
H 1.8815 -1.7287 0.1174
C -0.6953 2.0286 2.7519
N 0.1033 1.4029 1.8672
H -2.4621 -0.5393 -2.7633
Si -0.3844 -0.9438 -1.5110
H -2.4174 2.6464 3.4233
C -0.6661 -2.7592 -1.1740
C 2.9079 0.1358 -0.1938
H 0.2838 -1.1962 -3.8716
H -1.2608 1.0709 0.3604
H -1.3358 -2.9044 -0.3257
N 1.3198 2.3429 3.3312
C 0.7468 -0.7597 -2.9848
H 1.8785 -0.6631 1.5134
H 2.8380 0.1451 -1.2807
C 0.4146 -0.1895 0.0123
H 1.6968 -1.2704 -2.8234
N -2.0783 2.1142 2.6298
H 3.8750 -0.2834 0.0805
C 1.7782 -0.6862 0.4287
N 0.0310 2.6119 3.6725
O -2.6487 0.8046 2.7621
H 2.8673 1.1613 0.1654
H -3.2282 0.7464 1.9981
N 1.3821 1.6153 2.2716

Structure: CC/C(=C\n1nnnc1NO)[Si](C)(C)C